# Enthalpies of isomers of C7H13N3S, computed (gas phase, 298.15 K, machine-learned potential, ±2 kJ/mol)

isomer                                  ΔH relative to the lowest isomer listed (kJ/mol)
CSCC(C)(C)c1nc[nH]n1                    0.0
CC(C)(C)NC(=S)NCC#N                     1.6
CNC(C)(C)c1ncsc1N                       10.4
CN(C)c1csc(N(C)C)n1                     54.9
C1C[C@@H]2[C@H](N1)N[C@@H]1SCN[C@@H]21  83.0
C[C@@H]1CCSC[C@@H]1NNC#N                130.1